# Calculated reaction thermochemistry (gas phase, 298.15 K, ±0.03 eV)

reaction	type	ΔH (eV)
CC(N)(C#N)C(=O)O + CN ⇌ CNC(=O)C(C)(N)C#N + O	condensation of the acid with methylamine	-0.461
CC(C)NC(=S)NBr + ClCl ⇌ CC(C)(Cl)NC(=S)NBr + Cl	chlorination of a saturated carbon	-1.208
CC1CC(N)OC1=O + ClCl ⇌ NC1CC(CCl)C(=O)O1 + Cl	chlorination of a saturated carbon	-1.151
N=C(O)CCO + C ⇌ CCC(=N)O + CO	exchange of groups with methane	0.272